Proton affinities (computed, isolated molecules, 298.15 K, ±0.02 eV)

O=C1CC(CCO)C(=O)N1

ion formed	atom	proton affinity (eV)
O=C1CC(CCO)C(=[OH+])N1	O	9.227
O=C1NC(=[OH+])CC1CCO	O	8.793

CP(C)(=O)CC(=O)NCS

ion formed	atom	proton affinity (eV)
CP(C)(=[OH+])CC(=O)NCS	O	9.642
CP(C)(=O)CC(=[OH+])NCS	O	9.533

CSc1cc(C(N)=O)oc1OC(C)=O

ion formed	atom	proton affinity (eV)
CSc1cc(C(N)=[OH+])oc1OC(C)=O	O	9.268
C[SH+]c1cc(C(N)=O)oc1OC(C)=O	S	8.651
CSc1cc(C(N)=O)oc1OC(C)=[OH+]	O	8.544